Isomers, computed (isolated molecules, 298.15 K)

**C8H13NO2 (±0.5 kcal/mol)**

isomer: enthalpy above the lowest of these (kcal/mol)
O=[N+]([O-])[C@H]1C[C@@H]2CCC[C@H]1C2: 54.4
COC[C@H]1C(=O)N[C@@H]1C1CC1: 41.6
C#CCC(=O)O[C@H](C)CCN: 38.7
COC(=O)[C@H]1CN[C@@H]2CC[C@@H]21: 19.7
CC/C=C/C(=O)CNC(C)=O: 2.8
CC(=O)N1CC[C@H]2OCC[C@H]21: 0.0

**C7H8FNO4 (±0.2 kcal/mol)**

COC(=O)[C@H]1C(=O)NC(=O)[C@H]1CF: 2.2
COC(=O)[C@H]1C(=O)NC(=O)[C@@H]1CF: 0.0

**C17H35N3 (±0.9 kcal/mol)**

CC(C)(C)C1(C[C@]2(NN)CCCCNC2)CCCCC1: 23.0
CC(C)(CN)[C@H]1CNC[C@@H](CCN2CCCCCC2)C1: 0.0

**C16H29N5O2S (±0.3 kcal/mol)**

CNCC(C)(C)c1ccnnc1O[C@H](N)O[C@H]1CCCSCNC1: 0.9
CNCC(C)(C)c1ccnnc1O[C@H](N)O[C@@H]1CCCSCNC1: 0.0